# Computed conformers (gas phase, atoms numbered as in the SMILES, hydrogens last, ±0.1 kcal/mol)

## CO[C@@](CCO)(c1nnco1)[C@@H]1CC[C@](C)(SC)S1

conformer: shape | ΔE (kcal/mol)
- 1: C1-O2-C3-C4 72°; O2-C3-C4-C5 52°; C3-C4-C5-O6 -69°; C4-C5-O6-H27 63°; O2-C3-C7-N8 -137°; hydrogen bond O6-H···O2 2.14 Å | 0.00
- 2: C1-O2-C3-C4 68°; O2-C3-C4-C5 55°; C3-C4-C5-O6 -68°; C4-C5-O6-H27 62°; O2-C3-C7-N8 25°; hydrogen bond O6-H···O2 2.12 Å | 0.17
- 3: C1-O2-C3-C4 -56°; O2-C3-C4-C5 -56°; C3-C4-C5-O6 171°; C4-C5-O6-H27 66°; O2-C3-C7-N8 20° | 0.34
- 4: C1-O2-C3-C4 -175°; O2-C3-C4-C5 -51°; C3-C4-C5-O6 -91°; C4-C5-O6-H27 86°; O2-C3-C7-N8 121° | 0.57
- 5: C1-O2-C3-C4 174°; O2-C3-C4-C5 55°; C3-C4-C5-O6 -73°; C4-C5-O6-H27 47°; O2-C3-C7-N8 169°; hydrogen bond O6-H···O2 1.98 Å | 2.06

## CO[C@@](CCO)(c1nnco1)[C@H]1CC[C@@](C)(SC)S1

- 1: C1-O2-C3-C4 179°; O2-C3-C4-C5 54°; C3-C4-C5-O6 -75°; C4-C5-O6-H27 52°; O2-C3-C7-N8 -1°; hydrogen bond O6-H···O2 2.00 Å | 0.00
- 2: C1-O2-C3-C4 -52°; O2-C3-C4-C5 -63°; C3-C4-C5-O6 60°; C4-C5-O6-H27 -73°; O2-C3-C7-N8 -161° | 0.29
- 3: C1-O2-C3-C4 -54°; O2-C3-C4-C5 -164°; C3-C4-C5-O6 -170°; C4-C5-O6-H27 73°; O2-C3-C7-N8 -134° | 0.34
- 4: C1-O2-C3-C4 -168°; O2-C3-C4-C5 -64°; C3-C4-C5-O6 61°; C4-C5-O6-H27 -30°; O2-C3-C7-N8 115°; hydrogen bond O6-H···O2 1.95 Å | 0.81
- 5: C1-O2-C3-C4 67°; O2-C3-C4-C5 43°; C3-C4-C5-O6 59°; C4-C5-O6-H27 42°; O2-C3-C7-N8 -152° | 1.34

## CO[C@@](CCO)(c1nnco1)[C@H]1CC[C@](C)(SC)S1

- 1: C1-O2-C3-C4 74°; O2-C3-C4-C5 52°; C3-C4-C5-O6 -70°; C4-C5-O6-H27 62°; O2-C3-C7-N8 -167°; hydrogen bond O6-H···O2 2.10 Å | 0.00
- 2: C1-O2-C3-C4 -49°; O2-C3-C4-C5 -71°; C3-C4-C5-O6 65°; C4-C5-O6-H27 180°; O2-C3-C7-N8 -166° | 1.68
- 3: C1-O2-C3-C4 -52°; O2-C3-C4-C5 -58°; C3-C4-C5-O6 169°; C4-C5-O6-H27 178°; O2-C3-C7-N8 -169° | 1.90
- 4: C1-O2-C3-C4 177°; O2-C3-C4-C5 69°; C3-C4-C5-O6 82°; C4-C5-O6-H27 -174°; O2-C3-C7-N8 141° | 2.94
- 5: C1-O2-C3-C4 61°; O2-C3-C4-C5 42°; C3-C4-C5-O6 59°; C4-C5-O6-H27 -83°; O2-C3-C7-N8 166° | 3.14

## CO[C@@H](CCO)[C@@H](C(=O)O)c1nnc(F)s1

- 1: C1-O2-C3-C4 154°; O2-C3-C4-C5 -56°; C3-C4-C5-O6 76°; C4-C5-O6-H25 -50°; O2-C3-C7-C8 168°; hydrogen bond O6-H···O2 2.03 Å; hydrogen bond O10-H···N12 1.73 Å | 0.00
- 2: C1-O2-C3-C4 -56°; O2-C3-C4-C5 -59°; C3-C4-C5-O6 -65°; C4-C5-O6-H25 171°; O2-C3-C7-C8 49° | 2.83
- 3: C1-O2-C3-C4 98°; O2-C3-C4-C5 -173°; C3-C4-C5-O6 57°; C4-C5-O6-H25 -80°; O2-C3-C7-C8 49°; hydrogen bond O6-H···N12 2.07 Å | 2.84
- 4: C1-O2-C3-C4 168°; O2-C3-C4-C5 -60°; C3-C4-C5-O6 -173°; C4-C5-O6-H25 -171°; O2-C3-C7-C8 -176° | 3.03
- 5: C1-O2-C3-C4 111°; O2-C3-C4-C5 -60°; C3-C4-C5-O6 -57°; C4-C5-O6-H25 -58°; O2-C3-C7-C8 56° | 3.14

## CO[C@@H](CCO)N(CO)[C@@H]1N[C@]1(Br)B(O)O

- 1: C1-O2-C3-C4 160°; O2-C3-C4-C5 -64°; C3-C4-C5-O6 -176°; C4-C5-O6-H25 -176°; O2-C3-N7-C8 140° | 0.00
- 2: C1-O2-C3-C4 166°; O2-C3-C4-C5 -73°; C3-C4-C5-O6 -75°; C4-C5-O6-H25 48°; O2-C3-N7-C8 -46°; hydrogen bond O6-H···O15 2.23 Å | 4.60

## CO[C@@H](CCO)N(CO)[C@H]1N[C@@]1(Br)B(O)O

- 1: C1-O2-C3-C4 174°; O2-C3-C4-C5 -49°; C3-C4-C5-O6 -49°; C4-C5-O6-H25 82°; O2-C3-N7-C8 93°; hydrogen bond O9-H···N11 2.18 Å; hydrogen bond O16-H···O9 1.89 Å | 0.00
- 2: C1-O2-C3-C4 78°; O2-C3-C4-C5 -173°; C3-C4-C5-O6 177°; C4-C5-O6-H25 71°; O2-C3-N7-C8 -66°; hydrogen bond O9-H···O15 2.30 Å; hydrogen bond O15-H···N7 2.00 Å | 1.91